**Tautomers, calculated (isolated molecules, 298.15 K, from a machine-learned potential, ±3 kJ/mol)**

| tautomer A | tautomer B | ΔH (A to B) (kJ/mol) | ΔG (A to B) (kJ/mol) |
| --- | --- | --- | --- |
| CC(=O)NCNc1cccc(-c2ccccc2)c1 | CC(O)=NCNc1cccc(-c2ccccc2)c1 | 49 | 53 |
| CC(=O)NCNc1cccc(-c2ccccc2)c1 | C=C(O)NCNc1cccc(-c2ccccc2)c1 | 106 | 109 |
| CC(=O)NCNc1cccc(C#N)c1 | C=C(O)NCNc1cccc(C#N)c1 | 111 | 113 |
| CC(=O)NCNc1cccc(C#N)c1 | CC(O)=NCNc1cccc(C#N)c1 | 55 | 59 |
| CC(=O)NCNc1cccc(C(=O)O)c1 | C=C(O)NCNc1cccc(C(=O)O)c1 | 107 | 110 |
| CC(=O)NCNc1cccc(C(=O)O)c1 | CC(O)=NCNc1cccc(C(=O)O)c1 | 55 | 59 |